Reaction thermochemistry (computed, gas phase, 298.15 K, ±0.6 kcal/mol)

reaction,type,reaction enthalpy (kcal/mol),Gibbs energy of reaction (kcal/mol)
O=S(=O)(O)OC=CF + O (water) = O=S(=O)(O)OCC(O)F,addition of water to the C=C bond,-25.2,-12.4
O=S(=O)(O)OC=CF + Cl (hydrogen chloride) = O=S(=O)(O)OC(Cl)CF,addition of hydrogen chloride to the C=C bond,-17.2,-5.7
O=[N+]([O-])C=CB(O)O + BrBr (bromine) = O=[N+]([O-])C(Br)C(Br)B(O)O,addition of bromine to the C=C bond,-21.1,-10.4
O=[N+]([O-])C=CB(O)O + O (water) = O=[N+]([O-])C(O)CB(O)O,addition of water to the C=C bond,-15.6,-4.6
O=[N+]([O-])C=CC(F)F + Cl (hydrogen chloride) = O=[N+]([O-])CC(Cl)C(F)F,addition of hydrogen chloride to the C=C bond,-16.0,-5.2
O=[N+]([O-])C=CC(F)F + ClCl (chlorine) = O=[N+]([O-])C=CC(F)(F)Cl + Cl (hydrogen chloride),chlorination of a saturated carbon,-28.6,-27.8
O=[N+]([O-])C=CC1CC1 + [H][H] (hydrogen) = O=[N+]([O-])CCC1CC1,hydrogenation of the C=C bond,-30.2,-21.4
O=[N+]([O-])C=CC1CC1 + Cl (hydrogen chloride) = O=[N+]([O-])C(Cl)CC1CC1,addition of hydrogen chloride to the C=C bond,-11.6,-0.7
O=[N+]([O-])C=CCO + [H][H] (hydrogen) = O=[N+]([O-])CCCO,hydrogenation of the C=C bond,-31.3,-22.6
O=[N+]([O-])C=CCO + 3 [H][H] (hydrogen) = NC=CCO + 2 O (water),reduction of the nitro group with hydrogen,-110.3,-106.5
O=[N+]([O-])C=CO[N+](=O)[O-] + Br (hydrogen bromide) = O=[N+]([O-])CC(Br)O[N+](=O)[O-],addition of hydrogen bromide to the C=C bond,-17.8,-6.9
O=[N+]([O-])C=CO[N+](=O)[O-] + Cl (hydrogen chloride) = O=[N+]([O-])CC(Cl)O[N+](=O)[O-],addition of hydrogen chloride to the C=C bond,-16.4,-5.5